Effects of one substituent (computed, isolated molecules, 298.15 K, from a machine-learned potential, ±0.6 kcal/mol):

Bond dissociation enthalpy:

substituent  molecule                           product                                    bond dissociation enthalpy (kcal/mol)
ethyl        CCc1ccc2ccc(S(C)(=O)=O)cc2n1       CCc1c[c]c2ccc(S(C)(=O)=O)cc2n1 + [H]       112.5
cyclopropyl  CS(=O)(=O)c1ccc2ccc(C3CC3)nc2c1    CS(=O)(=O)c1ccc2[c]cc(C3CC3)nc2c1 + [H]    112.6
carbamoyl    CS(=O)(=O)c1ccc2ccc(C(N)=O)nc2c1   CS(=O)(=O)c1ccc2[c]cc(C(N)=O)nc2c1 + [H]   113.0
acetyl       CC(=O)c1ccc2ccc(S(C)(=O)=O)cc2n1   CC(=O)c1c[c]c2ccc(S(C)(=O)=O)cc2n1 + [H]   112.7
formyl       CS(=O)(=O)c1ccc2ccc(C=O)nc2c1      CS(=O)(=O)c1ccc2[c]cc(C=O)nc2c1 + [H]      112.9
aminomethyl  CS(=O)(=O)c1ccc2ccc(CN)nc2c1       CS(=O)(=O)c1ccc2[c]cc(CN)nc2c1 + [H]       112.6
isopropyl    CC(C)c1ccc2ccc(S(C)(=O)=O)cc2n1    CC(C)c1c[c]c2ccc(S(C)(=O)=O)cc2n1 + [H]    112.5
acetamido    CC(=O)Nc1ccc2ccc(S(C)(=O)=O)cc2n1  CC(=O)Nc1c[c]c2ccc(S(C)(=O)=O)cc2n1 + [H]  113.1

substituent    molecule                 product                        bond dissociation enthalpy (kcal/mol)
dimethylamino  CN(C)CNC(=O)CC(=O)OO     CN(C)C[NH] + O=[C]CC(=O)OO     100.1
phenyl         O=C(CC(=O)OO)NCc1ccccc1  O=[C]CC(=O)OO + [NH]Cc1ccccc1  100.8
hydroxymethyl  O=C(CC(=O)OO)NCCO        O=[C]CC(=O)OO + [NH]CCO        100.2
H              CNC(=O)CC(=O)OO          C[NH] + O=[C]CC(=O)OO          100.2
ethyl          CCCNC(=O)CC(=O)OO        CCC[NH] + O=[C]CC(=O)OO        100.6
amino          NCNC(=O)CC(=O)OO         [NH]CN + O=[C]CC(=O)OO         100.5
ethynyl        C#CCNC(=O)CC(=O)OO       C#CC[NH] + O=[C]CC(=O)OO       99.9

Hydrogenation of the C#C bond to C=C with [H][H]:

substituent     molecule             product              reaction enthalpy (kcal/mol)
methoxy         COCC#CC(=O)OC        COCC=CC(=O)OC        -48.0
phenyl          COC(=O)C#CCc1ccccc1  COC(=O)C=CCc1ccccc1  -47.2
hydroxymethyl   COC(=O)C#CCCO        COC(=O)C=CCCO        -45.1
difluoromethyl  COC(=O)C#CCC(F)F     COC(=O)C=CCC(F)F     -46.8
H               CC#CC(=O)OC          CC=CC(=O)OC          -45.3
dihydroxyboryl  COC(=O)C#CCB(O)O     COC(=O)C=CCB(O)O     -46.1